Conformers of NC[C@@H](c1ccccc1)c1ccco1, calculated (isolated molecules, atoms numbered as in the SMILES, hydrogens last, ±0.4 kJ/mol)

conformer: shape | energy above the lowest (kJ/mol)
1: H15-N1-C2-C3 177°; N1-C2-C3-C4 61°; C2-C3-C4-C5 -122°; C2-C3-C10-C11 -129° | 0.00
2: H15-N1-C2-C3 -57°; N1-C2-C3-C4 177°; C2-C3-C4-C5 73°; C2-C3-C10-C11 132° | 1.34
3: H15-N1-C2-C3 60°; N1-C2-C3-C4 58°; C2-C3-C4-C5 66°; C2-C3-C10-C11 126° | 2.29
4: H15-N1-C2-C3 -55°; N1-C2-C3-C4 -56°; C2-C3-C4-C5 93°; C2-C3-C10-C11 4° | 2.40
5: H15-N1-C2-C3 -56°; N1-C2-C3-C4 -55°; C2-C3-C4-C5 99°; C2-C3-C10-C11 132° | 3.85